Heats of reaction, calculated (isolated molecules, 298.15 K, machine-learned potential, ±2 kJ/mol):

reaction	heat of reaction (kJ/mol)
CN=C(CF)C1(Cl)CC1 + hydrogen chloride (Cl) → CN=C(CF)C1CC1 + chlorine (ClCl)	113.7
CN=C(CF)C(C)C → CN=C(CF)C1CC1 + hydrogen ([H][H])	151.5